# Geometry of CC(=O)NC[C@](C)(C/C=N/O)c1c(N)cnc2nc[nH]c12, C13H18N6O2 (calculated, gas phase, Å, at the energy minimum)

Rotational constants (GHz): 0.397, 0.250, 0.205

39
CC(=O)NC[C@](C)(C/C=N/O)c1c(N)cnc2nc[nH]c12 C13H18N6O2
O -0.08 -1.01 -4.76
H 2.70 -1.21 -0.09
N 1.31 0.67 3.69
N 0.19 -1.17 -3.40
C -2.49 -1.10 0.33
H 1.00 -1.14 -1.11
C 1.11 -0.12 -1.47
H -1.52 2.73 2.36
H -2.64 -2.86 1.50
H 4.23 -1.99 1.72
N 2.60 -0.91 0.86
C 0.76 -0.13 -2.92
C 1.64 -0.07 1.40
H -1.89 1.22 -0.45
N 3.08 -0.82 3.05
C 0.27 1.32 3.22
H -1.36 0.73 -2.04
H -0.31 1.89 3.94
C 0.56 0.66 0.88
H -1.36 -1.54 -1.31
H 0.98 0.72 -3.57
C -1.23 0.54 -0.97
C 0.54 2.28 -1.01
N -1.64 -0.81 -0.68
N -1.29 2.15 1.57
C -0.16 1.36 1.87
H 0.31 2.46 -2.06
C 1.97 -0.04 2.78
H -0.05 2.96 -0.41
H -3.94 -2.66 0.32
O -2.94 -0.25 1.08
H -0.47 -1.85 -5.00
C -2.87 -2.56 0.48
H 2.16 0.19 -1.38
H -2.34 -3.20 -0.22
H -2.09 1.54 1.40
H 1.60 2.51 -0.85
C 0.24 0.83 -0.62
C 3.41 -1.32 1.89